# Enthalpies of isomers, computed (isolated molecules, 298.15 K)

## C13H12 (±2 kJ/mol)

isomer: ΔH relative to the lowest isomer listed (kJ/mol)
CC#CCc1cccc(C#CC)c1: 287.6
1-allylnaphthalene (C=CCc1cccc2ccccc12): 22.7
C=Cc1ccc2cccc(C)c2c1: 0.0
CC#CC=C=Cc1ccc(C)cc1: 281.9
C#C/C=C/C(=C)c1ccc(C)cc1: 238.0
C#Cc1cccc(C(C)C)c1C#C: 301.1

## C9H9ClN2 (±0.9 kJ/mol)

ClC/N=C/C=C/c1ccncc1: 1.5
ClC/N=C\C=C\c1ccncc1: 12.8
ClC/N=C\C=C/c1ccncc1: 26.1
ClC/N=C/C=C\c1ccncc1: 0.0

## C11H21N3O4S (±1.2 kJ/mol)

CN(CC(N)=O)[C@@H]1C[C@H]2COCN[C@@H]2[C@@H]1S(C)(=O)=O: 27.5
CN(CC(N)=O)[C@@H]1C[C@@H]2COCN[C@@H]2[C@@H]1S(C)(=O)=O: 0.0
CN(CC(N)=O)[C@@H]1C[C@@H]2COCN[C@H]2[C@@H]1S(C)(=O)=O: 15.2
CN(CC(N)=O)[C@@H]1C[C@H]2COCN[C@@H]2[C@H]1S(C)(=O)=O: 1.0

## C10H15ClO4 (±3 kJ/mol)

COC(=O)[C@@H]1C[C@@H](OC(C)=O)CC[C@@H]1Cl: 0.0
COC(=O)[C@@H]1CC[C@@H](OC(C)=O)[C@@H](Cl)C1: 3.5
CO[C@@]12CCO[C@@H](Cl)[C@@H]1C[C@@H](C(=O)O)C2: 89.0

## C13H22O2 (±1 kJ/mol)

O=CCCO[C@]12CCCC[C@H]1CCCC2: 27.3
O=CCCO[C@]12CCCC[C@@H]1CCCC2: 0.0

## C13H14N4O4S (±4 kJ/mol)

COc1cc(OCOc2nc[nH]n2)c(/C=N/O)c2c1CCS2: 200.5
CO[C@@]1(Oc2ccnc3cncnc23)SCNC[C@H]1C(=O)O: 0.0
O=S(=O)(c1cnoc1)c1[nH]ccc1[C@@H](O)NCc1ccc[nH]1: 202.4

## C6H9NO5S (±2 kJ/mol)

C[S@@](=O)CC(=O)OC(=O)CC(N)=O: 71.6
CS(=O)(=O)/C=N/C(=O)CCC(=O)O: 129.2
CS(=O)(=O)C[C@@](O)(C#N)CC(=O)O: 100.7
CS(=O)(=O)[C@@H]1CC(=O)N(C(=O)O)C1: 0.0
CS(=O)(=O)C(=O)/C=C\[C@@H](O)C(N)=O: 162.5
CS(=O)(=O)[C@@H]1C(=O)N[C@H]1CC(=O)O: 86.8

## C6H5N3O2 (±2 kJ/mol)

NC(=O)c1ccc(C=O)nn1: 0.0
CC(=O)Oc1cc(C#N)n[nH]1: 4.1
C=Cc1ccc([N+](=O)[O-])nn1: 373.4